# Enthalpies of isomers (computed, isolated molecules, 298.15 K)

## C10H15NO (±0.2 kcal/mol)

isomer,enthalpy above the lowest of these (kcal/mol)
CC/C=C/C=C/C=C/NC(C)=O,0.0
CC/C=C/C=C\C=C\NC(C)=O,1.0
CC/C=C/C=C/C=C\NC(C)=O,0.2
CC/C=C/C=C\C=C/NC(C)=O,1.5

## C14H21N7O2 (±1 kcal/mol)

isomer,enthalpy above the lowest of these (kcal/mol)
NC[C@@]1(/C=N/O)C[C@H](NN)C[C@@H](Oc2n[nH]c3cccnc23)C1,10.3
CC[C@@H]1NC[C@H]([C@@H](C)c2cc3c(nnn3CO)nc2/C=N/O)N1,0.0
CO/N=C/c1nnncc1NC[C@@H]1C[C@@H]1C(=O)N[C@H]1CCNC1,29.3

## C9H12BrN3O4S (±0.3 kcal/mol)

isomer,enthalpy above the lowest of these (kcal/mol)
C/C=C/[C@@]1(Br)COc2onnc2C[C@H]1S(N)(=O)=O,0.6
C/C=C\[C@@]1(Br)COc2onnc2C[C@@H]1S(N)(=O)=O,4.1
C/C=C/[C@@]1(Br)COc2onnc2C[C@@H]1S(N)(=O)=O,0.0
C/C=C\[C@@]1(Br)COc2onnc2C[C@H]1S(N)(=O)=O,4.0

## C11H19NO4 (±0.3 kcal/mol)

isomer,enthalpy above the lowest of these (kcal/mol)
CC(C)(C)N1C[C@@H]2[C@H](OC[C@@H]2O)[C@@H]1C(=O)O,14.4
CC(C)(C)N1C[C@@H]2[C@@H](OC[C@H]2O)[C@@H]1C(=O)O,0.2
CC(C)(C)N1C[C@@H]2[C@H](OC[C@@H]2O)[C@H]1C(=O)O,15.5
CC(C)(C)N1C[C@@H]2[C@@H](OC[C@@H]2O)[C@H]1C(=O)O,0.0

## C7H6F3NO2 (±0.6 kcal/mol)

isomer,enthalpy above the lowest of these (kcal/mol)
C#CCC[C@@](O)(C#N)OC(F)(F)F,26.4
O=[N+]([O-])/C=C/C=C/C=C/C(F)(F)F,68.2
N#CCC(=O)/C=C/[C@@H](O)C(F)(F)F,0.0

## C7H10O2 (±0.19 kcal/mol)

isomer,enthalpy above the lowest of these (kcal/mol)
C=COC/C=C\[C@@H]1CO1,1.4
C=COC/C=C/[C@@H]1CO1,0.0

## C20H31BrO2S (±0.3 kcal/mol)

isomer,enthalpy above the lowest of these (kcal/mol)
CC(C)[C@@]1(C(=O)[C@@H]2C[C@H](Br)OC[C@H]3CCCCC[C@@H]32)[C@@H]2CC[C@@]21S,0.1
CC(C)[C@@]1(C(=O)[C@@H]2C[C@@H](Br)OC[C@H]3CCCCC[C@H]32)[C@H]2CC[C@]21S,0.0

## C7H10SSi (±0.19 kcal/mol)

isomer,enthalpy above the lowest of these (kcal/mol)
[SiH3]C/C=C\c1cccs1,1.5
[SiH3]C/C=C/c1cccs1,0.0